# Calculated geometry and vibrations (gas phase, Å, at the energy minimum)

## N#C[C@@](N)(CS)c1ccc(F)cc1, C9H9FN2S

22
N#C[C@@](N)(CS)c1ccc(F)cc1 C9H9FN2S
C 0.101 0.427 -1.451
C -0.662 -1.533 -0.282
C -0.131 0.571 1.050
H -0.429 2.456 1.731
C -0.342 -1.589 -2.643
F -0.384 -2.261 -3.803
H -0.957 -2.029 0.633
N -0.491 1.967 0.846
C -0.706 -2.239 -1.480
N -1.635 -0.540 2.914
H 1.921 2.610 2.403
H 0.405 1.463 -1.433
H 0.332 0.206 -3.587
S 1.715 1.436 3.009
H -1.450 2.032 0.528
H -1.021 -3.271 -1.516
C -0.261 -0.200 -0.258
H 1.602 -0.536 1.708
C 0.060 -0.265 -2.654
C -0.971 -0.064 2.095
H 1.964 0.860 0.688
C 1.341 0.500 1.503

Harmonic vibrations (cm^-1): 33, 68, 88, 126, 156, 200, 230, 242, 249, 308, 384, 394, 404, 424, 430, 459, 534, 588, 605, 642, 698, 718, 757, 782, 836, 837, 860, 902, 942, 966, 979, 990, 1034, 1086, 1118, 1139, 1181, 1235, 1266, 1270, 1278, 1324, 1330, 1347, 1442, 1454, 1550, 1641, 1652, 1660, 2277, 2708, 3081, 3146, 3192, 3205, 3219, 3220, 3490, 3577
Zero-point energy: 430 kJ/mol
Entropy at 298.15 K (vibrations below 60 cm^-1 counted as 60): 462.3 J/(mol K)
Rotational constants (GHz): 1.526, 0.365, 0.333

## N#C[C@@](N)(CS)c1ccncc1, C8H9N3S

21
N#C[C@@](N)(CS)c1ccncc1 C8H9N3S
C -1.151 0.382 1.696
H 0.866 -3.733 0.131
H 1.445 0.994 1.355
C -0.032 -0.507 -0.308
C -0.494 0.749 0.417
H 1.242 1.841 -0.185
H 0.943 -1.578 -3.359
C 0.197 -1.706 0.357
C 0.726 -1.594 -2.299
N -1.361 1.535 -0.442
H -0.009 -1.811 1.413
H -2.224 1.041 -0.626
C 0.685 -2.789 -0.366
S 0.408 3.160 1.574
N -1.664 0.138 2.704
H -0.005 2.636 2.735
N 0.951 -2.752 -1.673
H 0.066 0.454 -2.230
C 0.240 -0.454 -1.671
C 0.757 1.586 0.756
H -1.586 2.409 0.020

Harmonic vibrations (cm^-1): 35, 87, 100, 129, 168, 246, 262, 268, 283, 323, 384, 398, 432, 457, 538, 592, 655, 676, 696, 742, 769, 804, 846, 890, 895, 936, 977, 989, 1008, 1009, 1088, 1094, 1112, 1138, 1239, 1245, 1251, 1273, 1291, 1347, 1362, 1442, 1456, 1529, 1609, 1641, 1653, 2274, 2694, 3078, 3142, 3177, 3179, 3198, 3215, 3492, 3585
Zero-point energy: 421 kJ/mol
Entropy at 298.15 K (vibrations below 60 cm^-1 counted as 60): 440.7 J/(mol K)
Rotational constants (GHz): 1.603, 0.509, 0.452

## N#C[C@@](N)(Cc1ccc(C(F)(F)F)cc1)B(O)O, C10H10BF3N2O2

28
N#C[C@@](N)(Cc1ccc(C(F)(F)F)cc1)B(O)O C10H10BF3N2O2
O 2.224 -2.450 -0.436
C -2.250 0.377 1.471
H -0.642 -2.075 -0.211
F -4.487 0.416 2.197
N 2.224 1.255 -0.911
C -1.821 1.476 0.736
C -0.958 1.290 -0.335
H 2.358 -2.978 0.354
C -1.829 -0.902 1.131
O 2.318 -0.644 1.087
H 2.184 0.311 1.091
B 2.183 -1.124 -0.169
H 0.286 -1.168 -2.275
F -3.121 1.777 3.151
H 3.224 1.369 -0.792
H 0.278 0.560 -2.601
H -0.624 2.147 -0.904
C 0.444 -0.189 -1.823
F -3.018 -0.333 3.577
H 1.944 1.936 -1.608
H -2.153 2.469 1.003
C -0.970 -1.079 0.055
C -3.216 0.561 2.603
N 3.421 -0.695 -3.470
C -0.520 0.014 -0.687
C 2.756 -0.462 -2.552
H -2.167 -1.753 1.705
C 1.930 -0.106 -1.386

Harmonic vibrations (cm^-1): 8, 19, 40, 65, 78, 103, 116, 151, 155, 194, 242, 255, 289, 303, 347, 357, 396, 408, 423, 432, 444, 504, 525, 563, 582, 585, 608, 646, 647, 652, 701, 708, 757, 775, 837, 856, 862, 885, 939, 977, 992, 999, 1019, 1039, 1049, 1085, 1092, 1117, 1139, 1179, 1205, 1209, 1218, 1238, 1292, 1337, 1345, 1356, 1359, 1408, 1451, 1475, 1491, 1561, 1630, 1665, 1670, 2272, 3041, 3106, 3181, 3188, 3210, 3213, 3483, 3565, 3771, 3856
Zero-point energy: 532 kJ/mol
Entropy at 298.15 K (vibrations below 60 cm^-1 counted as 60): 552.6 J/(mol K)
Rotational constants (GHz): 1.024, 0.193, 0.184

## N#C[C@@](N)(Cc1ccc(F)cc1)c1ccncc1, C14H12FN3

30
N#C[C@@](N)(Cc1ccc(F)cc1)c1ccncc1 C14H12FN3
H -0.578 -1.483 1.228
C -1.762 0.639 0.179
H 1.531 0.042 -0.263
C -0.360 0.447 0.623
C 0.259 4.142 1.316
H 1.592 -2.367 -0.107
C 0.789 -2.427 -0.830
N -2.859 0.763 -0.169
H -0.129 5.114 1.041
H 0.407 0.863 -1.345
H -1.426 -0.463 -2.470
N 1.308 4.140 2.140
C 0.499 0.063 -0.611
C 0.126 -1.261 -1.217
H 0.945 -4.572 -1.071
F -0.936 -4.902 -2.802
C 1.271 1.736 2.049
C 0.178 1.753 1.188
C -0.901 -1.355 -2.158
H -2.061 -2.666 -3.426
H 2.640 2.956 3.163
H -1.195 3.066 0.162
C 1.791 2.946 2.491
C 0.437 -3.664 -1.360
C -0.590 -3.714 -2.284
N -0.249 -0.609 1.618
H -0.823 -0.394 2.424
C -1.268 -2.582 -2.698
H 1.701 0.799 2.371
C -0.338 2.989 0.817

Harmonic vibrations (cm^-1): 31, 33, 48, 75, 94, 133, 156, 193, 239, 252, 302, 320, 364, 383, 388, 422, 425, 434, 450, 483, 525, 562, 600, 645, 661, 676, 706, 741, 758, 782, 833, 837, 852, 858, 889, 896, 904, 954, 965, 981, 988, 1009, 1009, 1035, 1055, 1091, 1111, 1116, 1136, 1180, 1230, 1236, 1243, 1251, 1269, 1272, 1309, 1323, 1346, 1361, 1367, 1442, 1451, 1479, 1529, 1554, 1608, 1641, 1642, 1657, 1661, 2274, 3059, 3115, 3176, 3178, 3184, 3191, 3198, 3215, 3217, 3218, 3495, 3583
Zero-point energy: 613 kJ/mol
Entropy at 298.15 K (vibrations below 60 cm^-1 counted as 60): 518.8 J/(mol K)
Rotational constants (GHz): 1.205, 0.199, 0.184

## N#C[C@@](N)(Cc1ccc([N+](=O)[O-])cc1)C(F)F, C10H9F2N3O2

26
N#C[C@@](N)(Cc1ccc([N+](=O)[O-])cc1)C(F)F C10H9F2N3O2
C 1.961 -1.568 -1.547
N 3.144 -2.071 -2.259
C -2.529 1.788 1.758
C -1.217 1.292 1.155
H 2.613 -2.369 0.324
C 0.721 -1.338 0.476
H -1.772 -0.779 1.304
F -2.946 0.954 2.735
C 1.842 -1.816 -0.189
C 1.003 -0.867 -2.260
H -3.299 1.866 0.993
H -0.649 3.152 0.551
C -0.209 1.168 2.235
H 0.615 -1.519 1.536
N 0.614 1.067 3.041
F -2.343 3.008 2.312
O 3.966 -2.702 -1.613
H -0.016 1.945 -0.352
C -0.113 -0.397 -1.579
C -0.264 -0.625 -0.210
N -0.849 2.252 0.133
H -0.877 0.148 -2.117
H -2.296 0.030 -0.178
C -1.466 -0.090 0.519
H 1.135 -0.704 -3.318
O 3.231 -1.826 -3.453

Harmonic vibrations (cm^-1): 32, 45, 46, 72, 89, 122, 141, 167, 173, 226, 288, 305, 314, 338, 384, 402, 421, 428, 450, 500, 529, 561, 603, 640, 657, 690, 720, 748, 781, 823, 856, 872, 879, 896, 937, 989, 995, 1001, 1036, 1101, 1132, 1134, 1138, 1155, 1201, 1229, 1240, 1271, 1300, 1339, 1349, 1377, 1386, 1388, 1416, 1451, 1487, 1536, 1589, 1651, 1656, 1662, 2282, 3063, 3116, 3124, 3188, 3197, 3235, 3237, 3508, 3593
Zero-point energy: 496 kJ/mol
Entropy at 298.15 K (vibrations below 60 cm^-1 counted as 60): 523.8 J/(mol K)
Rotational constants (GHz): 1.319, 0.203, 0.194